Calculated positions (Å) and forces (eV/Å, ±0.009), distorted molecules. Atoms in the order of the SMILES, hydrogens last

## C=CC/C=C\[C@@H]1C[C@H]1CCl

Energy above the relaxed shape: 0.281 eV

23
positions, forces
C -1.791 -0.069 3.498 -0.830 0.563 1.822
C -1.287 -0.062 2.280 -0.274 0.467 0.160
C -0.493 -1.148 1.683 0.103 -1.224 -0.681
C 0.913 -0.709 1.379 -0.284 -0.536 0.884
C 1.379 -0.358 0.192 0.379 0.230 -0.594
C 0.608 -0.316 -1.069 3.121 0.728 0.611
C 1.361 -0.409 -2.382 -0.126 -0.547 0.089
C 0.802 0.867 -1.938 -1.426 1.867 -0.414
C -0.444 1.400 -2.644 1.092 0.304 0.036
Cl -1.465 2.397 -1.537 0.211 -0.348 -0.238
H -1.644 -0.912 4.174 -0.017 0.073 -0.223
H -2.363 0.786 3.957 0.690 -0.927 -0.832
H -1.445 0.814 1.688 0.020 0.394 -0.507
H -0.979 -1.498 0.759 0.099 0.235 0.161
H -0.494 -2.043 2.329 0.121 0.463 -0.001
H 1.578 -0.704 2.237 0.029 0.177 -0.089
H 2.418 -0.026 0.138 -0.196 -0.082 -0.126
H -0.313 -0.744 -1.065 -2.547 -0.989 0.017
H 0.863 -0.941 -3.164 -0.080 -0.177 -0.384
H 2.418 -0.510 -2.338 0.595 -0.201 -0.005
H 1.491 1.653 -1.617 -0.264 -0.384 0.023
H -0.129 2.066 -3.456 -0.318 -0.156 0.155
H -1.046 0.589 -3.047 -0.099 0.071 0.136

## C=CCc1ccc(-c2ccco2)cc1

Energy above the relaxed shape: 1.518 eV

26
positions, forces
C -2.457 2.825 -0.972 3.368 1.622 3.446
C -1.835 3.556 0.082 -4.286 0.060 -3.376
C -0.828 3.061 0.995 0.517 -2.872 -0.855
C -0.286 1.646 0.669 -2.299 0.386 1.241
C 0.792 1.436 -0.106 0.734 -0.851 -1.615
C 1.199 0.147 -0.504 -2.664 0.385 2.488
C 0.550 -0.966 0.018 -1.354 1.109 1.502
C 1.027 -2.278 -0.270 1.556 -2.152 -0.414
C 2.104 -2.795 -1.019 -3.192 -0.567 1.712
C 1.949 -4.275 -0.890 4.675 4.199 -3.481
C 0.990 -4.471 -0.102 -4.806 -1.571 4.162
O 0.357 -3.324 0.369 1.131 -0.276 -1.375
C -0.574 -0.765 0.945 1.876 -0.316 -2.116
C -0.999 0.517 1.150 -0.489 0.747 1.742
H -2.018 1.856 -1.201 -0.505 0.137 -0.188
H -3.115 3.344 -1.607 -0.865 0.160 -0.617
H -2.299 4.590 0.300 1.000 -1.625 -0.336
H -1.203 3.041 1.972 -0.668 0.009 1.645
H -0.040 3.723 0.997 1.991 1.548 0.081
H 1.216 2.274 -0.592 0.792 0.765 -0.218
H 1.996 -0.006 -1.104 2.389 -0.187 -1.934
H 2.754 -2.184 -1.583 0.664 0.098 -0.532
H 2.640 -4.899 -1.373 0.334 -1.135 -0.265
H 0.628 -5.416 0.286 -0.225 0.418 0.047
H -1.034 -1.634 1.376 -0.218 -0.021 0.123
H -1.818 0.683 1.889 0.546 -0.070 -0.869

## Nc1ccc(C(=S)COc2ccccc2)cc1

Energy above the relaxed shape: 2.863 eV

30
positions, forces
N 4.380 -0.573 1.553 -0.012 0.019 -0.046
C 3.254 -0.684 0.759 0.031 0.014 -0.011
C 3.199 -0.048 -0.490 0.010 -0.013 0.014
C 2.097 -0.203 -1.304 0.004 0.018 -0.015
C 1.000 -0.983 -0.908 0.002 0.004 0.005
C -0.146 -1.151 -1.795 0.004 -0.012 0.017
S -0.096 -0.887 -3.410 -0.016 0.018 -0.012
C -1.450 -1.671 -1.209 -0.001 0.010 0.013
O -1.778 -1.172 0.074 0.003 -0.079 0.202
C -2.116 0.148 0.170 0.424 -1.654 0.026
C -2.334 0.613 1.467 -0.014 -0.027 0.227
C -2.691 1.935 1.676 -0.143 0.091 1.687
C -2.833 2.807 0.597 -0.911 1.375 7.414
C -2.584 2.135 -0.433 -1.322 8.734 -12.240
C -2.256 1.006 -0.915 1.700 -6.648 0.335
C 1.061 -1.608 0.347 -0.040 -0.024 0.003
C 2.172 -1.474 1.159 0.011 -0.002 0.031
H 4.967 0.223 1.375 -0.010 -0.015 0.003
H 4.249 -0.757 2.531 -0.006 -0.010 0.028
H 4.028 0.568 -0.811 0.001 0.003 0.001
H 2.061 0.290 -2.265 0.001 0.000 0.002
H -1.358 -2.751 -1.077 -0.007 0.007 -0.006
H -2.251 -1.486 -1.923 -0.008 -0.003 -0.004
H -2.221 -0.078 2.291 0.000 0.027 -0.035
H -2.857 2.288 2.684 0.015 -0.128 0.190
H -3.108 3.838 0.761 0.072 -0.140 -0.546
H -2.721 2.999 -1.534 0.340 -2.150 2.730
H -2.082 0.667 -1.926 -0.143 0.572 -0.003
H 0.235 -2.212 0.693 0.015 0.012 -0.003
H 2.206 -1.981 2.115 -0.003 0.003 -0.007